A distorted molecule, computed positions (Å) and forces (meV/Å, ±9). Atoms in the order of the SMILES, hydrogens last

**C[C@@H](CCCl)OC(=O)C[C@H]1CO1**

Energy above the relaxed shape: 348 meV

atom x y z Fx Fy Fz
C1 2.620 -1.022 -0.698 -797 -66 6
C2 1.206 -0.987 -0.064 2295 1315 1060
C3 1.240 -1.457 1.370 852 -402 394
C4 -0.128 -1.491 1.955 -1128 -754 225
Cl5 -0.112 -2.035 3.661 140 119 109
O6 0.735 0.386 0.017 -646 266 -1633
C7 0.025 0.812 -1.099 942 -2393 308
O8 -0.163 0.097 -2.071 216 993 966
C9 -0.525 2.153 -0.899 -825 769 1548
C10 -1.995 2.066 -0.443 2024 1482 405
C11 -2.873 1.115 -0.970 -2589 -2040 -1098
O12 -2.318 0.913 0.331 -16 272 345
H13 2.560 -0.645 -1.723 103 -105 160
H14 3.312 -0.403 -0.124 -95 -86 -12
H15 2.983 -2.060 -0.715 -84 359 -19
H16 0.544 -1.539 -0.644 -1237 -943 -995
H17 1.865 -0.791 1.989 -88 -155 -401
H18 1.708 -2.466 1.417 -353 591 -41
H19 -0.661 -0.550 1.921 185 216 26
H20 -0.763 -2.233 1.466 144 128 -142
H21 0.022 2.708 -0.125 -12 -351 -213
H22 -0.460 2.702 -1.799 -37 580 -1080
H23 -2.379 3.014 -0.076 -44 -153 81
H24 -2.534 0.377 -1.686 159 164 -165
H25 -3.974 1.257 -1.001 893 193 164